Computed electron affinities of radicals (gas phase, 298.15 K, ±0.6 kcal/mol)

radical	anion	electron affinity (kcal/mol)
COC(=O)[CH]C(=O)c1cccc(C(C)C)c1	COC(=O)[CH-]C(=O)c1cccc(C(C)C)c1	67.7